## Tautomeric equilibria (computed, gas phase, 298.15 K, ±1.8 kJ/mol)

{"tautomer_a": "C#CCC(=O)CC=C", "tautomer_b": "C#CCC(=O)C=CC", "delta_h_a_to_b_kj_per_mol": -17.0, "delta_g_a_to_b_kj_per_mol": -16.5, "b_at_equilibrium": ">99"}
{"tautomer_a": "C#CCC(O)=CC=C", "tautomer_b": "C#CCC(=O)C=CC", "delta_h_a_to_b_kj_per_mol": -38.9, "delta_g_a_to_b_kj_per_mol": -40.8, "b_at_equilibrium": ">99"}
{"tautomer_a": "C#CC=C(O)C=CC", "tautomer_b": "C#CCC(=O)C=CC", "delta_h_a_to_b_kj_per_mol": -3.1, "delta_g_a_to_b_kj_per_mol": -5.2, "b_at_equilibrium": 89}
{"tautomer_a": "C#CC=C(O)CC=C", "tautomer_b": "C#CCC(=O)C=CC", "delta_h_a_to_b_kj_per_mol": -27.2, "delta_g_a_to_b_kj_per_mol": -28.6, "b_at_equilibrium": ">99"}
{"tautomer_a": "S=C1C=c2[nH]c(Cl)nc2=CC1", "tautomer_b": "Sc1ccc2nc(Cl)[nH]c2c1", "delta_h_a_to_b_kj_per_mol": -112.3, "delta_g_a_to_b_kj_per_mol": -113.4, "b_at_equilibrium": ">99"}
{"tautomer_a": "S=C1C=Cc2[nH]c(Cl)nc2C1", "tautomer_b": "Sc1ccc2nc(Cl)[nH]c2c1", "delta_h_a_to_b_kj_per_mol": -86.8, "delta_g_a_to_b_kj_per_mol": -88.7, "b_at_equilibrium": ">99"}
{"tautomer_a": "SC1=CC2=NC(Cl)=NC2=CC1", "tautomer_b": "Sc1ccc2nc(Cl)[nH]c2c1", "delta_h_a_to_b_kj_per_mol": -111.2, "delta_g_a_to_b_kj_per_mol": -112.6, "b_at_equilibrium": ">99"}
{"tautomer_a": "S=C1CC=C2N=C(Cl)N=C2C1", "tautomer_b": "Sc1ccc2nc(Cl)[nH]c2c1", "delta_h_a_to_b_kj_per_mol": -147.0, "delta_g_a_to_b_kj_per_mol": -149.0, "b_at_equilibrium": ">99"}
{"tautomer_a": "C1=C2SCN=C2ON1", "tautomer_b": "c1noc2c1SCN2", "delta_h_a_to_b_kj_per_mol": -20.5, "delta_g_a_to_b_kj_per_mol": -20.3, "b_at_equilibrium": ">99"}
{"tautomer_a": "C1=NOC2=NCSC12", "tautomer_b": "c1noc2c1SCN2", "delta_h_a_to_b_kj_per_mol": -15.2, "delta_g_a_to_b_kj_per_mol": -15.5, "b_at_equilibrium": ">99"}
{"tautomer_a": "C=C(O)NCN(CSC)c1nnno1", "tautomer_b": "CSCN(CNC(C)=O)c1nnno1", "delta_h_a_to_b_kj_per_mol": -109.3, "delta_g_a_to_b_kj_per_mol": -116.6, "b_at_equilibrium": ">99"}
{"tautomer_a": "CSCN(CN=C(C)O)c1nnno1", "tautomer_b": "CSCN(CNC(C)=O)c1nnno1", "delta_h_a_to_b_kj_per_mol": -60.0, "delta_g_a_to_b_kj_per_mol": -64.9, "b_at_equilibrium": ">99"}